Reaction thermochemistry (calculated, isolated molecules, 298.15 K, ±4 kJ/mol)

| reaction | reaction enthalpy (kJ/mol) |
| --- | --- |
| CC(=O)Nc1ccc([N+](=O)[O-])c(C(=O)CC(C)(C)C)c1 + water (O) -> CC(=O)Nc1cccc(C(=O)CC(C)(C)C)c1 + nitric acid (O[N+](=O)[O-]) | 108.4 |
| CC(=O)Nc1cccc(C(O)CC(C)(C)C)c1 -> CC(=O)Nc1cccc(C(=O)CC(C)(C)C)c1 + hydrogen ([H][H]) | 49.4 |